Bond lengths and angles (computed, isolated molecules, atoms numbered as in the SMILES, hydrogens last):

**C=C[C@H]1CSC[C@@H]2CC[C@H](C)[C@H]21**

| bond | length (Å) |
| --- | --- |
| C1=C2 | 1.333 |
| C2-C3 | 1.499 |
| C3-C4 | 1.536 |
| C4-S5 | 1.809 |
| S5-C6 | 1.810 |
| C6-C7 | 1.515 |
| C7-C8 | 1.532 |
| C8-C9 | 1.548 |
| C9-C10 | 1.544 |
| C10-C11 | 1.518 |
| C10-C12 | 1.527 |
| C12-C3 | 1.532 |
| C12-C7 | 1.528 |

| angle | value (degrees) |
| --- | --- |
| C1-C2-C3 | 123.7 |
| C2-C3-C4 | 111.7 |
| C2-C3-C12 | 113.5 |
| C4-C3-C12 | 109.0 |
| C3-C4-S5 | 114.3 |
| C4-S5-C6 | 98.3 |
| S5-C6-C7 | 111.2 |
| C6-C7-C8 | 115.3 |
| C6-C7-C12 | 112.9 |
| C8-C7-C12 | 102.4 |
| C7-C8-C9 | 105.0 |
| C8-C9-C10 | 106.3 |
| C9-C10-C11 | 113.7 |
| C9-C10-C12 | 103.2 |

**C=C[C@H]1CSCC[C@@H]1NC(C)=O**

| bond | length (Å) |
| --- | --- |
| C1=C2 | 1.333 |
| C2-C3 | 1.500 |
| C3-C4 | 1.531 |
| C4-S5 | 1.803 |
| S5-C6 | 1.806 |
| C6-C7 | 1.519 |
| C7-C8 | 1.526 |
| C8-N9 | 1.452 |
| N9-C10 | 1.358 |
| C10-C11 | 1.509 |
| C10=O12 | 1.220 |
| C8-C3 | 1.532 |

| angle | value (degrees) |
| --- | --- |
| C1-C2-C3 | 124.3 |
| C2-C3-C4 | 109.6 |
| C2-C3-C8 | 110.9 |
| C4-C3-C8 | 110.4 |
| C3-C4-S5 | 113.5 |
| C4-S5-C6 | 97.4 |
| S5-C6-C7 | 112.1 |
| C6-C7-C8 | 112.2 |
| C7-C8-N9 | 110.5 |
| C7-C8-C3 | 112.9 |
| N9-C8-C3 | 109.2 |
| C8-N9-C10 | 121.3 |
| N9-C10-C11 | 115.8 |
| N9-C10-O12 | 122.1 |

**C=C[C@H]1Cc2c(nc(C)n2CC)CCN1CCO**

| bond | length (Å) |
| --- | --- |
| C1=C2 | 1.331 |
| C2-C3 | 1.508 |
| C3-C4 | 1.538 |
| C4-C5 | 1.492 |
| C5:C6 | 1.367 |
| C6:N7 | 1.377 |
| N7:C8 | 1.315 |
| C8-C9 | 1.488 |
| C8:N10 | 1.365 |
| N10-C11 | 1.449 |
| C11-C12 | 1.520 |
| C6-C13 | 1.490 |
| C13-C14 | 1.532 |
| C14-N15 | 1.467 |
| N15-C16 | 1.464 |
| C16-C17 | 1.522 |
| C17-O18 | 1.414 |
| N15-C3 | 1.466 |
| N10:C5 | 1.387 |

| angle | value (degrees) |
| --- | --- |
| C1-C2-C3 | 127.1 |
| C2-C3-C4 | 107.8 |
| C2-C3-N15 | 112.3 |
| C4-C3-N15 | 113.4 |
| C3-C4-C5 | 112.6 |
| C4-C5-C6 | 130.0 |
| C4-C5-N10 | 124.5 |
| C6-C5-N10 | 105.3 |
| C5-C6-N7 | 110.6 |
| C5-C6-C13 | 126.1 |
| N7-C6-C13 | 123.2 |
| C6-N7-C8 | 105.5 |
| N7-C8-C9 | 124.9 |
| N7-C8-N10 | 111.7 |